**Binding of pairs of molecules (calculated, isolated molecules, best geometry found, against the relaxed molecules far apart, ±0.4 kJ/mol)**

pair: interaction energy (kJ/mol)
CSCC(=O)O with C#C: -20.3

16
CSCC(=O)O and C#C, interaction energy -20.3 kJ/mol
C 2.149 1.261 -1.423
S 2.054 -0.536 -1.483
C 1.631 -0.873 0.244
C 0.225 -0.427 0.525
O -0.075 0.700 0.842
O -0.664 -1.411 0.350
H 1.200 1.693 -1.118
H 2.938 1.580 -0.745
H 2.391 1.587 -2.432
H 1.727 -1.946 0.379
H 2.318 -0.344 0.901
H -1.551 -1.040 0.491
C -3.957 -0.522 0.753
C -3.229 0.409 0.985
H -4.615 -1.331 0.552
H -2.543 1.199 1.177